Electron affinities of radicals (calculated, isolated molecules, 298.15 K, from a machine-learned potential, ±0.02 eV)

| radical | anion | electron affinity (eV) |
| --- | --- | --- |
| [CH2]C(=O)Nc1ccnc(Br)n1 | [CH2-]C(=O)Nc1ccnc(Br)n1 | 2.585 |
| CC(=O)[N]c1ccnc(Br)n1 | CC(=O)[N-]c1ccnc(Br)n1 | 3.780 |
| [CH2]C(=O)Nc1ccnc(C2CC2)n1 | [CH2-]C(=O)Nc1ccnc(C2CC2)n1 | 2.300 |
| CC(=O)[N]c1ccnc(C2CC2)n1 | CC(=O)[N-]c1ccnc(C2CC2)n1 | 3.397 |